Bonds broken and formed (calculated, gas phase, 298.15 K, bond dissociation enthalpies in kJ/mol, from a machine-learned potential, ±2 kJ/mol)

CC(=O)OCC=NCBr + chloromethane (CCl) -> CN=CCOC(C)=O + ClCBr: ΔH 13.1 kJ/mol
  broken: N-C in CC(=O)OCC=NCBr 310.8, C-Cl in chloromethane (CCl) 349.7
  formed: N-C in CN=CCOC(C)=O 314.6, C-Cl in ClCBr 332.8